A distorted molecule, calculated positions (Å) and forces (eV/Å, ±0.009). Atoms in the order of the SMILES, hydrogens last

O=C(O)CC(=O)C(=O)C1CCC1:

Energy above the relaxed shape: 1.436 eV

O1: at (-0.674, 2.248, 0.747); force (-1.110, -0.805, 0.964)
C2: at (-0.380, 2.834, -0.240); force (2.128, -0.541, -2.083)
O3: at (0.143, 4.048, -0.241); force (-0.024, 1.153, -0.457)
C4: at (-0.221, 2.256, -1.684); force (-5.136, -2.518, 2.941)
C5: at (-0.529, 0.677, -1.546); force (5.414, 3.799, 1.679)
O6: at (-1.397, 0.113, -2.047); force (-3.775, -2.097, -1.908)
C7: at (0.585, -0.064, -0.756); force (1.448, 0.359, 1.291)
O8: at (1.682, 0.485, -0.516); force (-2.731, -1.286, -0.851)
C9: at (0.117, -1.415, -0.209); force (3.702, 0.454, -0.146)
C10: at (-0.774, -1.347, 0.954); force (-3.094, -2.464, 1.492)
C11: at (0.042, -2.486, 1.671); force (-2.527, -2.121, -4.027)
C12: at (1.171, -2.227, 0.695); force (-0.456, 3.473, 0.597)
H13: at (0.133, 4.392, 0.650); force (-0.037, 0.114, 0.542)
H14: at (0.701, 2.458, -2.042); force (2.693, 0.736, -1.312)
H15: at (-1.100, 2.586, -2.234); force (0.469, 0.468, -0.512)
H16: at (-0.221, -2.017, -1.002); force (-0.727, -0.677, -0.945)
H17: at (-0.708, -0.508, 1.549); force (0.340, 2.253, 0.842)
H18: at (-1.887, -1.531, 0.788); force (1.427, 0.166, 0.116)
H19: at (0.079, -2.596, 2.691); force (0.650, 0.412, 2.390)
H20: at (-0.412, -3.477, 1.311); force (0.327, 1.151, 0.557)
H21: at (1.637, -3.037, 0.244); force (1.054, -1.318, -0.622)
H22: at (1.862, -1.467, 1.127); force (-0.036, -0.714, -0.546)